## Bonds broken and formed, calculated (isolated molecules, 298.15 K, bond dissociation enthalpies in kJ/mol, ±2 kJ/mol)

COC1CC(C(N)=O)C1 + C (methane) -> CC1CC(C(N)=O)C1 + CO (methanol); broken C-O in COC1CC(C(N)=O)C1 374, C-H in C (methane) 438; formed C-C in CC1CC(C(N)=O)C1 382, O-H in CO (methanol) 438; ΔH 812 - 820 = -8 kJ/mol

N#Cc1ccc(C=NOC(=O)CC(N)=O)cc1 + S (hydrogen sulfide) -> NS + N#Cc1ccc(C=NOC(=O)CC=O)cc1; broken N-C in N#Cc1ccc(C=NOC(=O)CC(N)=O)cc1 426, S-H in S (hydrogen sulfide) 380; formed N-S in NS 279, C-H in N#Cc1ccc(C=NOC(=O)CC=O)cc1 376; ΔH 806 - 655 = 151 kJ/mol

O=C(O)c1cc([N+](=O)[O-])n[nH]1 + ClCl (chlorine) -> O=C(O)c1[nH]nc([N+](=O)[O-])c1Cl + Cl (hydrogen chloride); broken C-H in O=C(O)c1cc([N+](=O)[O-])n[nH]1 519, Cl-Cl in ClCl (chlorine) 242; formed C-Cl in O=C(O)c1[nH]nc([N+](=O)[O-])c1Cl 415, H-Cl in Cl (hydrogen chloride) 431; ΔH 761 - 846 = -85 kJ/mol

N#CCC(O)C=Cc1cccs1 + Br (hydrogen bromide) -> OC(C=Cc1cccs1)CBr + C#N (hydrogen cyanide); broken C-C in N#CCC(O)C=Cc1cccs1 509, Br-H in Br (hydrogen bromide) 365; formed C-Br in OC(C=Cc1cccs1)CBr 304, C-H in C#N (hydrogen cyanide) 528; ΔH 874 - 832 = 42 kJ/mol

CCC(=O)c1cccc(C(C)=O)c1 + CCl (chloromethane) -> CC(=O)c1cccc(C)c1 + CCC(=O)Cl; broken C-C in CCC(=O)c1cccc(C(C)=O)c1 410, C-Cl in CCl (chloromethane) 350; formed C-C in CC(=O)c1cccc(C)c1 433, C-Cl in CCC(=O)Cl 355; ΔH 760 - 788 = -28 kJ/mol